# Geometry (computed, gas phase, Å, at the energy minimum)

33
C15H16O2
C -0.8690 -0.6286 -0.1529
C -2.6161 1.6928 -1.4311
H -0.6261 5.5644 -2.7886
H 4.8322 -0.8786 2.8001
C 1.9620 -2.9008 0.9248
C 2.1676 -0.7932 2.0707
H -1.3706 0.1965 0.3328
C -1.3824 3.4288 -2.7296
H -3.4857 0.0109 -0.4148
C 0.3240 -1.1570 0.5194
C 2.6493 -2.0716 1.8143
H -2.5112 1.8693 -3.5534
O 3.7631 -2.6071 2.3840
H 5.3184 -2.3736 3.6283
H 2.3366 -3.9002 0.7558
H -0.7806 -1.8532 -1.8834
H 0.2833 -3.1242 -0.3618
C -3.2201 0.3125 -1.4309
H 2.6708 -0.1327 2.7597
H 3.8521 -1.5130 4.1448
C -0.9828 4.5653 -2.7558
C -1.8673 2.0538 -2.6896
H 0.6521 0.6474 1.6219
C -1.3016 -1.0792 -1.3373
H -2.4322 3.5373 -0.4321
C -2.7992 2.5217 -0.4056
H -1.0231 1.3695 -2.7997
O -2.3936 -0.6730 -2.0345
C 0.8164 -2.4515 0.2964
C 1.0138 -0.3533 1.4231
H -4.1220 0.3111 -2.0428
C 4.4723 -1.7855 3.2891
H -3.3305 2.1951 0.4787

Structure: C#CCC(=C)CO/C=C/c1ccc(OC)cc1

33
C15H16O2
C 2.3670 -2.2385 -1.6442
H 5.3635 -1.5506 -2.6701
C 4.4030 -1.2252 -2.2852
H -3.0279 0.5742 2.1655
H 2.0698 -4.3505 -1.7753
O 3.6302 -2.3975 -2.1233
C -1.6313 -2.1469 -0.1324
C -2.1233 2.3315 1.3511
H 0.7963 5.5950 2.6356
C 0.4962 -0.9652 -0.8118
C -2.7059 3.4553 0.9380
C 1.6180 -3.4076 -1.5020
C -0.2669 -2.1244 -0.6532
H 3.9382 -0.5411 -2.9973
H -3.7225 1.1129 0.6197
C 0.3263 -3.3439 -1.0174
C -0.1616 3.5737 2.2712
H 4.5476 -0.7122 -1.3327
H -2.1327 -3.1057 -0.1502
O -1.9023 0.1302 0.4993
H -0.2433 -4.2582 -0.9111
H -2.2407 4.4176 1.0941
H 2.3534 -0.0950 -1.4082
H -0.8959 1.7542 2.9943
H 0.0705 -0.0076 -0.5577
C -2.7947 1.0053 1.1854
C -0.7810 2.2737 2.0389
C 1.7999 -1.0152 -1.3016
H -3.3628 -1.3200 0.7473
C -2.3555 -1.1469 0.3871
H -0.1102 1.6504 1.4442
C 0.3433 4.6508 2.4625
H -3.6648 3.4273 0.4397

Structure: C#CCC(=C)CO/C=C\c1ccc(OC)cc1

29
C14H14O
C -1.4198 0.2016 -1.1621
H -1.5932 1.4653 -2.8764
H -1.0856 1.0023 -0.5221
H -0.4806 -1.1423 2.6815
H 3.1125 0.2190 0.0227
C -1.7116 0.4605 -2.4955
C -1.2396 -1.4649 0.7352
C 1.9540 0.5005 1.7960
C 2.8697 -0.0566 2.5870
C -2.0078 -2.1055 -1.5042
C -2.3020 -1.8422 -2.8346
H -2.3780 -0.3444 -4.3737
C -0.7076 -0.7161 1.7095
C 2.1292 0.5973 0.3001
H 1.6798 4.0853 -0.9420
H -2.1230 -3.1103 -1.1183
H 0.6572 2.1405 2.2546
H 0.5506 0.7789 3.3945
H -2.6471 -2.6403 -3.4767
O -0.4480 0.6119 1.5810
C 1.8114 3.0936 -0.5872
C 0.6721 1.0559 2.3439
C -2.1522 -0.5545 -3.3380
C -1.5581 -1.0947 -0.6440
H 2.7028 -0.1525 3.6515
H -1.4411 -2.4926 1.0086
H 3.8075 -0.4235 2.1937
H 1.3835 -0.0360 -0.1881
C 1.9648 1.9639 -0.1966

Structure: C#CCC(=C)CO/C=C\c1ccccc1

26
C12H12O2
H 0.5111 -2.3967 3.7942
C 2.5638 -3.2439 3.3995
C 1.5775 -1.8100 1.9920
C -1.5012 1.7610 -1.2329
C -1.9962 2.9466 -0.8848
C -2.2446 2.0374 -3.6015
H -0.7883 1.3593 0.7469
C 1.1287 -0.3554 0.0832
O 2.7972 -2.1335 1.4760
C 0.7438 -0.8915 1.2510
H 2.7723 -3.8913 4.2320
C 1.3850 -2.4646 3.1711
H 4.3577 -3.3547 2.0739
H -2.0424 0.2154 -2.5951
H -0.5358 1.0078 -2.9691
H -1.9129 3.3011 0.1329
C -1.5563 1.1944 -2.6305
H -0.2119 -0.6626 1.6974
H 2.0883 -0.5836 -0.3561
H -2.4944 3.5778 -1.6060
H -3.3142 3.3456 -5.1116
C -0.8654 0.8605 -0.2217
O 0.4301 0.5043 -0.6901
C 3.3799 -3.0054 2.3466
H -1.4569 -0.0544 -0.0976
C -2.8150 2.7364 -4.3999

Structure: C#CCC(=C)CO/C=C/c1ccco1

22
C9H12O
C -2.9530 0.8879 1.8401
C -1.0867 0.5203 0.2846
C 1.5073 0.6795 -0.7557
H -1.2136 0.7286 -0.7845
H -3.9157 0.6374 2.2638
H -2.3676 -1.9726 0.5153
H 2.8494 0.9287 -2.3993
H -3.9782 -1.3168 0.8545
C 2.9021 0.7671 -1.3200
C -3.0276 -1.1196 0.3644
O -0.1803 -0.5641 0.4356
C 1.0504 -0.3906 -0.1022
H -3.1999 -1.0338 -0.7101
H 3.4069 1.6443 -0.9089
H 0.8857 1.5486 -0.9153
C -2.3951 0.1290 0.8965
C 3.7357 -0.4063 -1.0680
H -2.4609 1.7774 2.2088
C 4.4216 -1.3743 -0.8565
H 1.6694 -1.2608 0.0620
H -0.6813 1.4132 0.7666
H 5.0313 -2.2232 -0.6718

Structure: C#CC/C=C/OCC(=C)C